Isomers (computed, isolated molecules, 298.15 K):

C5H8N2O4 (±0.2 kcal/mol)

{"isomer": "CCCC(=O)O/N=C/[N+](=O)[O-]", "relative_enthalpy_kcal_per_mol": 0.0}
{"isomer": "CCCC(=O)O/N=C\\[N+](=O)[O-]", "relative_enthalpy_kcal_per_mol": 1.4}

C9H14O3 (±0.2 kcal/mol)

{"isomer": "O=C(CC1CCC1)[C@@H](O)[C@@H]1CO1", "relative_enthalpy_kcal_per_mol": 0.0}
{"isomer": "O=C(CC1CCC1)[C@@H](O)[C@H]1CO1", "relative_enthalpy_kcal_per_mol": 0.7}

C5H12O2Si (±0.4 kcal/mol)

{"isomer": "CC[SiH2]CCC(=O)O", "relative_enthalpy_kcal_per_mol": 2.1}
{"isomer": "COC[SiH2]C[C@@H]1CO1", "relative_enthalpy_kcal_per_mol": 63.7}
{"isomer": "COC[SiH2]CC(C)=O", "relative_enthalpy_kcal_per_mol": 32.2}
{"isomer": "OCCC[SiH2][C@@H]1CO1", "relative_enthalpy_kcal_per_mol": 54.4}
{"isomer": "CC(=O)C[SiH2]CCO", "relative_enthalpy_kcal_per_mol": 15.3}
{"isomer": "CC(C)[SiH2]CC(=O)O", "relative_enthalpy_kcal_per_mol": 0.0}

C8H10O2 (±0.2 kcal/mol)

{"isomer": "C#C[C@@H]1CCC[C@H](C=O)O1", "relative_enthalpy_kcal_per_mol": 0.6}
{"isomer": "C#C[C@@H]1CCC[C@@H](C=O)O1", "relative_enthalpy_kcal_per_mol": 0.0}

C4H7F3O2S (±0.2 kcal/mol)

{"isomer": "C[S@@](=O)[C@@H](O)CC(F)(F)F", "relative_enthalpy_kcal_per_mol": 0.4}
{"isomer": "C[S@@](=O)[C@H](O)CC(F)(F)F", "relative_enthalpy_kcal_per_mol": 0.0}

C6H11NO (±0.4 kcal/mol)

{"isomer": "C=C(C)/C=C/[C@@H](N)O", "relative_enthalpy_kcal_per_mol": 6.8}
{"isomer": "CC[C@@H](C=O)/C=C\\N", "relative_enthalpy_kcal_per_mol": 0.3}
{"isomer": "C=COC/C=C/CN", "relative_enthalpy_kcal_per_mol": 26.3}
{"isomer": "C=C(C)[C@@H](O)/C=C\\N", "relative_enthalpy_kcal_per_mol": 10.8}
{"isomer": "N/C=C\\[C@@H](O)C1CC1", "relative_enthalpy_kcal_per_mol": 19.2}
{"isomer": "CC(=O)/C=C/CCN", "relative_enthalpy_kcal_per_mol": 0.0}
{"isomer": "C=C[C@@H](C=O)N(C)C", "relative_enthalpy_kcal_per_mol": 21.2}
{"isomer": "N[C@@H](O)/C=C/C1CC1", "relative_enthalpy_kcal_per_mol": 20.0}
{"isomer": "C=CN(C)CC(C)=O", "relative_enthalpy_kcal_per_mol": 8.5}
{"isomer": "CN(C)/C=C/CC=O", "relative_enthalpy_kcal_per_mol": 14.8}
{"isomer": "C/C=C/[C@@H](C=O)CN", "relative_enthalpy_kcal_per_mol": 6.4}
{"isomer": "C/C=C/N(C)CC=O", "relative_enthalpy_kcal_per_mol": 15.1}

C11H17N3O3S2 (±0.3 kcal/mol)

{"isomer": "O=S(=O)(N[C@@H]1CCC[C@H]2CCSC[C@@H]21)c1cnon1", "relative_enthalpy_kcal_per_mol": 0.9}
{"isomer": "O=S(=O)(N[C@@H]1CCC[C@@H]2CCSC[C@H]21)c1cnon1", "relative_enthalpy_kcal_per_mol": 0.0}
{"isomer": "O=S(=O)(N[C@@H]1CCC[C@H]2CCSC[C@H]21)c1cnon1", "relative_enthalpy_kcal_per_mol": 7.3}
{"isomer": "O=S(=O)(N[C@@H]1CCC[C@@H]2CCSC[C@@H]21)c1cnon1", "relative_enthalpy_kcal_per_mol": 1.8}

C15H14FN (±0.7 kcal/mol)

{"isomer": "Nc1ccc(-c2cccc(/C=C/CF)c2)cc1", "relative_enthalpy_kcal_per_mol": 0.0}
{"isomer": "Fc1ccc(N2C[C@@H]2Cc2ccccc2)cc1", "relative_enthalpy_kcal_per_mol": 19.6}
{"isomer": "Fc1ccc([C@@H]2CC[C@H]2c2ccncc2)cc1", "relative_enthalpy_kcal_per_mol": 12.2}
{"isomer": "Fc1ccc([C@@H]2C[N@@]2Cc2ccccc2)cc1", "relative_enthalpy_kcal_per_mol": 22.4}
{"isomer": "Fc1ccc(C/N=C/Cc2ccccc2)cc1", "relative_enthalpy_kcal_per_mol": 7.1}
{"isomer": "C/N=C(\\Cc1ccccc1)c1ccc(F)cc1", "relative_enthalpy_kcal_per_mol": 4.8}